Calculated vibrations (isolated molecules, harmonic):

**COc1ccc([C@H](CN)CCCl)cc1, C11H16ClNO**

Frequencies (harmonic, cm-1): 28, 35, 64, 83, 100, 145, 161, 176, 192, 262, 266, 273, 301, 377, 397, 424, 444, 471, 499, 559, 570, 647, 680, 703, 746, 818, 827, 843, 846, 873, 937, 951, 978, 988, 1028, 1033, 1062, 1083, 1104, 1123, 1139, 1169, 1183, 1183, 1197, 1213, 1224, 1242, 1284, 1297, 1319, 1335, 1341, 1344, 1389, 1404, 1428, 1458, 1478, 1480, 1491, 1506, 1518, 1518, 1554, 1628, 1656, 1664, 2965, 3022, 3022, 3062, 3067, 3080, 3090, 3093, 3153, 3158, 3167, 3180, 3203, 3218, 3498, 3587
Zero-point energy: 672 kJ/mol
Entropy at 298.15 K (vibrations below 60 cm^-1 counted as 60): 506.6 J/(mol K)
Rotational constants (GHz): 0.824, 0.344, 0.283

**C#CC/N=C/C=C\O, C6H7NO**

Frequencies (harmonic, cm-1): 47, 77, 198, 237, 275, 320, 378, 452, 496, 589, 646, 669, 767, 853, 898, 948, 966, 998, 1018, 1050, 1087, 1142, 1259, 1283, 1362, 1393, 1468, 1486, 1493, 1632, 1698, 2182, 3003, 3048, 3075, 3166, 3212, 3235, 3465
Zero-point energy: 308 kJ/mol
Entropy at 298.15 K (vibrations below 60 cm^-1 counted as 60): 372.1 J/(mol K)
Rotational constants (GHz): 4.580, 1.051, 0.932

**O=C(O)c1cccc(S(=O)(=O)NCBr)c1, C8H8BrNO4S**

Frequencies (harmonic, cm-1): 19, 31, 50, 58, 114, 122, 162, 215, 237, 245, 297, 342, 363, 405, 420, 463, 492, 514, 524, 562, 576, 610, 625, 641, 694, 712, 766, 792, 834, 857, 948, 954, 966, 1015, 1016, 1098, 1109, 1138, 1149, 1184, 1198, 1225, 1229, 1288, 1312, 1342, 1396, 1409, 1454, 1461, 1494, 1515, 1629, 1648, 1803, 3130, 3198, 3209, 3209, 3218, 3231, 3592, 3778
Zero-point energy: 426 kJ/mol
Entropy at 298.15 K (vibrations below 60 cm^-1 counted as 60): 507.9 J/(mol K)
Rotational constants (GHz): 0.509, 0.329, 0.260

**N[C@H]1[C@H]2CCS[C@@H]2[C@H]1SCc1nnn(C=O)n1, C9H13N5OS2**

Frequencies (harmonic, cm-1): 20, 24, 48, 87, 103, 106, 125, 141, 193, 201, 216, 226, 250, 256, 333, 341, 371, 382, 429, 506, 530, 580, 621, 669, 676, 692, 756, 777, 792, 802, 807, 839, 862, 878, 898, 917, 946, 964, 994, 1007, 1020, 1058, 1092, 1102, 1112, 1130, 1148, 1169, 1196, 1207, 1215, 1239, 1249, 1260, 1271, 1273, 1284, 1302, 1308, 1347, 1365, 1403, 1417, 1420, 1438, 1456, 1490, 1511, 1564, 1665, 1826, 3028, 3041, 3065, 3076, 3080, 3081, 3081, 3104, 3116, 3139, 3141, 3510, 3594
Zero-point energy: 610 kJ/mol
Entropy at 298.15 K (vibrations below 60 cm^-1 counted as 60): 540.4 J/(mol K)
Rotational constants (GHz): 0.550, 0.334, 0.229

**N[C@H]1[C@H]2CCS[C@@H]2[C@@H]1SCc1nnn(C=O)n1, C9H13N5OS2**

Frequencies (harmonic, cm-1): 25, 43, 64, 81, 94, 115, 141, 153, 163, 192, 202, 221, 261, 275, 349, 363, 371, 396, 448, 487, 518, 598, 640, 659, 666, 690, 734, 766, 797, 812, 822, 834, 881, 886, 908, 944, 967, 969, 1002, 1010, 1041, 1057, 1085, 1099, 1114, 1135, 1165, 1174, 1193, 1198, 1211, 1232, 1245, 1272, 1276, 1285, 1298, 1313, 1321, 1325, 1383, 1393, 1401, 1427, 1437, 1459, 1489, 1508, 1558, 1657, 1824, 3016, 3030, 3057, 3078, 3078, 3079, 3085, 3094, 3109, 3139, 3143, 3498, 3582
Zero-point energy: 611 kJ/mol
Entropy at 298.15 K (vibrations below 60 cm^-1 counted as 60): 538.7 J/(mol K)
Rotational constants (GHz): 0.564, 0.325, 0.261